Geometry and vibrations, calculated (isolated molecules, Å, at the energy minimum)

CN(C)[C@H]1N[C@H](S(C)(=O)=O)C[C@H]1/C=N\[C@H]1CS[C@H](/C=N\O)C1, C13H24N4O3S2

Vibrational wavenumbers, cm⁻¹: 24, 47, 58, 62, 90, 100, 102, 113, 127, 140, 147, 165, 191, 200, 214, 220, 245, 252, 266, 268, 287, 304, 329, 335, 346, 394, 407, 428, 458, 463, 491, 492, 512, 528, 543, 556, 598, 612, 643, 674, 705, 752, 766, 785, 800, 813, 856, 873, 881, 890, 912, 923, 933, 961, 967, 977, 982, 994, 1015, 1033, 1049, 1065, 1070, 1074, 1095, 1115, 1122, 1144, 1151, 1158, 1175, 1176, 1193, 1212, 1228, 1235, 1250, 1259, 1280, 1299, 1304, 1309, 1311, 1330, 1336, 1337, 1352, 1356, 1360, 1369, 1382, 1414, 1421, 1433, 1438, 1459, 1460, 1468, 1473, 1488, 1490, 1497, 1504, 1507, 1516, 1529, 1683, 1691, 2968, 2990, 3032, 3048, 3049, 3051, 3061, 3064, 3070, 3076, 3077, 3083, 3095, 3120, 3123, 3127, 3130, 3137, 3156, 3158, 3171, 3173, 3570, 3719
Zero-point energy: 1011 kJ/mol
Entropy at 298.15 K (vibrations below 60 cm^-1 counted as 60): 655.4 J/(mol K)
Rotational constants (GHz): 0.326, 0.190, 0.132

46
C13H24N4O3S2
H -1.440 -3.389 -1.276
H 1.698 -2.545 -1.679
H -0.285 2.172 3.168
N 0.902 3.352 -0.505
H 0.962 -0.252 0.869
O 2.632 0.604 -0.798
H 0.160 4.293 2.098
H -2.066 -2.363 0.032
S 2.183 0.063 -2.062
C -0.191 3.670 0.077
C -0.914 -0.843 1.644
C -0.320 -0.154 -0.825
N -1.632 0.080 2.149
C -0.478 3.598 1.555
H -0.986 3.963 -0.599
H 1.567 -2.398 0.633
H -1.617 1.445 0.534
O 3.043 -0.857 -2.755
C -1.535 -3.288 -0.188
H -2.139 -4.112 0.188
H 2.484 2.451 -0.084
H -0.218 -5.386 0.670
H 0.597 1.722 1.700
C -1.572 1.433 1.625
H -1.354 -0.387 -1.080
H 1.369 1.032 -4.047
N -0.247 -3.310 0.487
H -3.661 2.083 1.631
C 0.601 -0.813 -1.844
C -0.317 2.170 2.077
H -2.863 2.077 3.217
C 0.092 -0.805 0.508
H -0.199 0.927 -0.822
C 0.624 -2.212 0.115
C 1.815 1.414 -3.133
N 0.845 -2.127 -1.335
H 1.174 2.122 -2.612
C 0.409 -4.589 0.273
H 0.594 -4.797 -0.790
C -2.727 2.274 2.155
H 1.361 -4.606 0.803
H 0.182 -0.832 -2.854
H 2.776 1.876 -3.352
S -2.231 4.011 1.892
H -0.988 -1.815 2.124
O 1.912 3.049 0.414

CN(C)[C@H]1N[C@H](S(C)(=O)=O)C[C@H]1/C=N\[C@H]1CS[C@@H](/C=N\O)C1, C13H24N4O3S2

Vibrational wavenumbers, cm⁻¹: 17, 29, 32, 40, 53, 69, 75, 85, 105, 134, 152, 162, 190, 192, 209, 215, 224, 244, 256, 262, 287, 297, 329, 334, 360, 375, 394, 407, 409, 465, 469, 492, 508, 515, 547, 592, 610, 632, 647, 670, 696, 742, 760, 767, 807, 819, 844, 868, 871, 895, 910, 919, 930, 960, 962, 965, 971, 980, 993, 1015, 1041, 1058, 1063, 1076, 1110, 1114, 1115, 1148, 1155, 1164, 1171, 1180, 1191, 1202, 1231, 1245, 1249, 1253, 1289, 1290, 1303, 1313, 1315, 1324, 1337, 1345, 1348, 1352, 1367, 1368, 1377, 1388, 1417, 1426, 1438, 1446, 1460, 1466, 1472, 1478, 1485, 1491, 1496, 1503, 1510, 1524, 1694, 1707, 2953, 2990, 3013, 3044, 3053, 3054, 3061, 3063, 3070, 3071, 3074, 3090, 3091, 3101, 3119, 3130, 3132, 3132, 3137, 3164, 3174, 3206, 3576, 3848
Zero-point energy: 1008 kJ/mol
Entropy at 298.15 K (vibrations below 60 cm^-1 counted as 60): 672.8 J/(mol K)
Rotational constants (GHz): 0.454, 0.136, 0.118

46
C13H24N4O3S2
O -1.199 3.213 1.230
H 0.686 1.221 0.418
N 0.995 -0.097 -1.102
O 3.159 -3.189 -0.166
H 1.699 -1.321 2.673
H -3.220 1.251 -0.514
O -3.332 3.792 0.082
N -1.071 -1.953 0.859
H -0.499 -0.912 -2.330
H 2.495 1.192 -1.904
H 2.404 -3.489 2.093
H 0.503 2.805 -1.261
H -1.983 -1.537 -0.869
H -2.372 0.548 -1.898
H -1.789 -2.653 3.172
H -1.679 5.409 -1.466
C 0.531 -0.570 -2.395
C -1.440 -1.116 -0.022
H -0.524 -0.463 2.282
H -0.116 4.981 -0.686
N -0.151 2.042 -1.350
H -0.503 -1.917 4.154
C 1.381 -3.261 1.799
H 3.714 -3.358 -0.930
H 0.589 0.204 -3.170
C -1.186 5.110 -0.545
N 1.966 -3.862 -0.523
C 1.134 -3.860 0.445
H -1.897 2.885 -2.189
H 1.143 -1.420 -2.692
C -2.242 1.096 -0.964
C 1.160 -1.745 1.824
C -0.732 -2.404 3.207
C -1.255 0.379 -0.039
H -1.408 0.760 0.970
H -1.370 5.842 0.238
C 2.371 0.358 -1.198
S 0.251 -3.935 3.060
H 2.996 -0.468 -1.535
H 0.187 -4.336 0.234
C -1.534 2.410 -1.275
S -1.910 3.604 0.041
C 0.151 0.890 -0.474
H 1.508 -1.287 0.900
H 2.725 0.672 -0.217
C -0.335 -1.512 2.034

CN(C)[C@H]1N[C@H](S(C)(=O)=O)C[C@@H]1/C=N/[C@H]1CS[C@H](/C=N/O)C1, C13H24N4O3S2

Vibrational wavenumbers, cm⁻¹: 12, 29, 37, 40, 60, 72, 84, 87, 105, 116, 131, 149, 187, 194, 213, 218, 229, 239, 253, 260, 286, 313, 327, 330, 342, 362, 381, 400, 412, 417, 450, 467, 499, 507, 511, 543, 566, 597, 621, 644, 688, 761, 768, 778, 784, 847, 869, 876, 892, 916, 934, 949, 964, 967, 969, 977, 981, 995, 1028, 1039, 1058, 1072, 1080, 1095, 1108, 1116, 1118, 1131, 1145, 1176, 1178, 1190, 1205, 1212, 1222, 1239, 1248, 1266, 1272, 1282, 1299, 1304, 1319, 1326, 1328, 1340, 1346, 1351, 1358, 1367, 1385, 1416, 1418, 1442, 1444, 1453, 1457, 1470, 1474, 1484, 1488, 1495, 1501, 1502, 1514, 1528, 1696, 1719, 2960, 2981, 2999, 3014, 3048, 3052, 3054, 3065, 3065, 3070, 3077, 3083, 3086, 3104, 3110, 3122, 3122, 3124, 3136, 3144, 3160, 3170, 3545, 3845
Zero-point energy: 1008 kJ/mol
Entropy at 298.15 K (vibrations below 60 cm^-1 counted as 60): 679.2 J/(mol K)
Rotational constants (GHz): 0.383, 0.116, 0.097

46
C13H24N4O3S2
C -2.347 -1.850 0.373
H 2.232 -0.059 0.950
C 0.273 0.016 -0.580
C -1.898 1.313 2.730
H -4.413 -2.425 -2.347
H -3.309 -0.425 -1.703
H -2.396 0.655 3.439
O 0.106 -0.313 2.373
S -3.450 -3.151 -0.249
H -0.859 2.176 0.330
H 2.965 2.951 -1.026
H 5.533 0.676 0.128
H 4.810 1.223 1.646
H 3.938 3.203 0.429
H 0.889 -0.855 -0.836
H -1.698 -3.866 -2.667
N 3.516 1.171 -0.053
C 3.787 2.548 -0.435
C 0.681 2.243 1.907
N -3.418 -4.163 -3.756
O -2.637 -5.102 -4.443
H -2.191 1.078 1.710
O 0.197 1.265 4.280
C -2.737 -3.595 -2.842
H -2.175 -1.021 -2.921
H -2.930 -1.037 0.804
H -2.097 2.352 2.982
H 4.425 -0.389 1.001
C 4.625 0.647 0.729
H 1.398 1.653 -1.228
C 1.032 1.275 -0.273
H 0.457 3.330 0.100
H -0.822 -2.083 -1.120
C 2.255 0.985 0.631
C -3.395 -2.564 -1.991
S -0.171 0.991 2.917
N 2.067 1.886 1.787
C -1.586 -1.342 -0.846
H 0.543 3.167 2.471
C 0.208 2.334 0.461
H 4.683 2.567 -1.053
H -1.685 -2.255 1.133
C -2.627 -1.240 -1.953
H -3.258 -5.463 -5.079
N -0.992 -0.051 -0.559
H 2.470 1.542 2.648